**Electron affinities of radicals, calculated (gas phase, 298.15 K, from a machine-learned potential, ±2 kJ/mol)**

radical	anion	electron affinity (kJ/mol)
CC(C)(C)COC(=O)[C](O)CO	CC(C)(C)COC(=O)[C-](O)CO	153.0
CC(=O)O[CH]C(=O)N(C)CCO	CC(=O)O[CH-]C(=O)N(C)CCO	198.2
[CH2]C(=O)OCC(=O)N(C)CCO	[CH2-]C(=O)OCC(=O)N(C)CCO	229.0
CC(=O)OCC(=O)N(C)CC[O]	CC(=O)OCC(=O)N(C)CC[O-]	248.5
CC(C)(C)COC(=O)C(O)C[O]	CC(C)(C)COC(=O)C(O)C[O-]	268.8
N#Cc1cccc2ccc([S])cc12	N#Cc1cccc2ccc([S-])cc12	276.9
CC(C)(C)COC(=O)C([O])CO	CC(C)(C)COC(=O)C([O-])CO	284.7
CN(C)c1nccc(C([NH])=O)n1	CN(C)c1nccc(C([NH-])=O)n1	302.0